Computed proton affinities (isolated molecules, 298.15 K, ±2 kJ/mol)

C=CCC=CC(=O)CC=C:

ion formed	atom	proton affinity (kJ/mol)
C=CCC=CC(=[OH+])CC=C	O	885.0

CN=C(Cc1ccc(OC)cc1)N(C)C:

ion formed	atom	proton affinity (kJ/mol)
C[NH+]=C(Cc1ccc(OC)cc1)N(C)C	N	1036.3
CN=C(Cc1ccc([OH+]C)cc1)N(C)C	O	789.1

COC(=O)OCS(C)=O:

ion formed	atom	proton affinity (kJ/mol)
COC(=O)OCS(C)=[OH+]	O	906.5

NCc1nccc(N)n1:

ion formed	atom	proton affinity (kJ/mol)
NCc1nc(N)cc[nH+]1	N	997.6
Nc1ccnc(C[NH3+])n1	N	967.8
NCc1nccc(N)[nH+]1	N	964.7
NCc1nccc([NH3+])n1	N	834.5

O=CCC(=O)Nc1cccc(F)c1:

ion formed	atom	proton affinity (kJ/mol)
O=CCC(=[OH+])Nc1cccc(F)c1	O	881.5

CCc1cccc(CN)c1:

ion formed	atom	proton affinity (kJ/mol)
CCc1cccc(C[NH3+])c1	N	930.5

C=COC(C)C=C:

ion formed	atom	proton affinity (kJ/mol)
C=C[OH+]C(C)C=C	O	801.8

COc1cccc(C(C)(C)C)n1:

ion formed	atom	proton affinity (kJ/mol)
COc1cccc(C(C)(C)C)[nH+]1	N	958.2
C[OH+]c1cccc(C(C)(C)C)n1	O	791.3

C#CCCN(C=O)CO:

ion formed	atom	proton affinity (kJ/mol)
C#CCCN(C=[OH+])CO	O	878.2

CC(=O)Oc1ccc2ccc(C(C)=O)nc2c1:

ion formed	atom	proton affinity (kJ/mol)
CC(=O)Oc1ccc2ccc(C(C)=O)[nH+]c2c1	N	957.7
CC(=O)Oc1ccc2ccc(C(C)=[OH+])nc2c1	O	891.0
CC(=O)c1ccc2ccc(OC(C)=[OH+])cc2n1	O	828.3

C#Cc1cnccc1F:

ion formed	atom	proton affinity (kJ/mol)
C#Cc1c[nH+]ccc1F	N	908.4